## Reaction enthalpies from bond strengths (calculated, isolated molecules, 298.15 K, bond dissociation enthalpies in kJ/mol, from a machine-learned potential, ±2 kJ/mol)

Nc1ccc(F)cn1 + CCl (chloromethane) → C (methane) + Nc1ccc(F)c(Cl)n1: ΔH -20.4 kJ/mol
  broken: H-C in Nc1ccc(F)cn1 454.1, C-Cl in CCl (chloromethane) 349.7
  formed: H-C in C (methane) 438.0, C-Cl in Nc1ccc(F)c(Cl)n1 386.2